Computed bond dissociation enthalpies (gas phase, 298.15 K, some bonds left out, machine-learned potential, ±2 kJ/mol)

**COC1CN(SC)CCO1**

bond: radicals formed | bond dissociation enthalpy (kJ/mol)
C-O: methyl radical ([CH3]) + CSN1CCOC([O])C1 | 351.8
C-O: methoxy radical (C[O]) + CSN1C[CH]OCC1 | 379.1
N-S: COC1C[N]CCO1 + C[S] | 258.2
C-S: COC1CN([S])CCO1 + methyl radical ([CH3]) | 243.9
C-H: [CH2]OC1CN(SC)CCO1 + hydrogen atom ([H]) | 407.2
C-H: CO[C]1CN(SC)CCO1 + hydrogen atom ([H]) | 400.8
C-H: [CH2]SN1CCOC(OC)C1 + hydrogen atom ([H]) | 394.5
C-H: COC1CN(SC)[CH]CO1 + hydrogen atom ([H]) | 396.4
C-H: COC1CN(SC)C[CH]O1 + hydrogen atom ([H]) | 408.0

**COC1CNCCO1**

C-O: methyl radical ([CH3]) + [O]C1CNCCO1 | 338.1
C-O: methoxy radical (C[O]) + [CH]1CNCCO1 | 379.0
C-H: [CH2]OC1CNCCO1 + hydrogen atom ([H]) | 400.8
C-H: CO[C]1CNCCO1 + hydrogen atom ([H]) | 398.1
N-H: COC1C[N]CCO1 + hydrogen atom ([H]) | 396.8
C-H: COC1CN[CH]CO1 + hydrogen atom ([H]) | 396.9
C-H: COC1CNC[CH]O1 + hydrogen atom ([H]) | 400.9

**CON1CCOC(Br)C1**

C-O: methyl radical ([CH3]) + [O]N1CCOC(Br)C1 | 233.0
N-O: methoxy radical (C[O]) + BrC1C[N]CCO1 | 232.3
C-Br: CON1C[CH]OCC1 + bromine atom ([Br]) | 292.5
C-H: [CH2]ON1CCOC(Br)C1 + hydrogen atom ([H]) | 406.2
C-H: CON1[CH]COC(Br)C1 + hydrogen atom ([H]) | 401.3
C-H: CON1C[CH]OC(Br)C1 + hydrogen atom ([H]) | 419.9
C-H: CON1CCO[C](Br)C1 + hydrogen atom ([H]) | 410.0